Computed geometry and vibrations (gas phase, Å, at the energy minimum):

CC(C)(C)[C@H](C[N+](=O)[O-])C(=O)O, C7H13NO4:

25
CC(C)(C)[C@H](C[N+](=O)[O-])C(=O)O C7H13NO4
C -1.97 0.65 0.46
C -0.67 -0.14 0.65
C -1.03 -1.60 0.90
C 0.07 0.42 1.87
C 0.19 -0.05 -0.64
C 1.57 -0.63 -0.44
N 2.30 -0.83 -1.73
O 3.28 -1.55 -1.69
O 1.89 -0.26 -2.73
C 0.33 1.39 -1.11
O 1.13 2.17 -0.66
O -0.56 1.71 -2.05
H -1.78 1.72 0.37
H -2.50 0.32 -0.44
H -2.62 0.49 1.32
H -1.68 -1.68 1.78
H -1.57 -2.02 0.05
H -0.16 -2.22 1.09
H 0.94 -0.19 2.12
H 0.40 1.44 1.69
H -0.59 0.41 2.73
H -0.33 -0.60 -1.43
H 2.20 0.04 0.13
H 1.56 -1.61 0.04
H -0.40 2.64 -2.28

Harmonic vibrations (cm^-1): 32, 56, 76, 98, 149, 178, 222, 255, 263, 284, 293, 315, 340, 368, 404, 414, 480, 557, 580, 618, 670, 706, 728, 822, 849, 931, 947, 957, 960, 968, 1036, 1049, 1072, 1130, 1172, 1216, 1256, 1268, 1279, 1317, 1322, 1376, 1409, 1411, 1415, 1439, 1441, 1468, 1488, 1494, 1496, 1515, 1520, 1526, 1616, 1807, 3033, 3034, 3038, 3088, 3106, 3108, 3110, 3114, 3116, 3118, 3125, 3180, 3765
Zero-point energy: 130.1 kcal/mol
Entropy at 298.15 K (vibrations below 60 cm^-1 counted as 60): 469.0 J/(mol K)
Rotational constants (GHz): 1.257, 0.733, 0.578

C/N=C(/N)CCCl, C4H9ClN2:

16
C/N=C(/N)CCCl C4H9ClN2
C -1.47 -0.80 -1.32
N -1.57 0.25 -0.33
C -0.50 0.72 0.18
N -0.59 1.64 1.21
C 0.91 0.29 -0.15
C 1.35 -0.80 0.81
Cl 3.01 -1.33 0.44
H -1.03 -0.43 -2.26
H -2.47 -1.17 -1.55
H -0.87 -1.65 -0.99
H -1.52 2.01 1.34
H 0.13 2.33 1.25
H 1.59 1.14 -0.06
H 0.97 -0.08 -1.17
H 0.71 -1.68 0.74
H 1.35 -0.45 1.84

Harmonic vibrations (cm^-1): 38, 63, 104, 164, 248, 262, 335, 399, 458, 561, 602, 684, 776, 782, 877, 1008, 1026, 1062, 1109, 1131, 1151, 1242, 1266, 1306, 1349, 1393, 1444, 1489, 1498, 1510, 1524, 1635, 1732, 3007, 3064, 3067, 3099, 3125, 3128, 3164, 3561, 3678
Zero-point energy: 84.5 kcal/mol
Entropy at 298.15 K (vibrations below 60 cm^-1 counted as 60): 388.2 J/(mol K)
Rotational constants (GHz): 3.705, 1.071, 0.880

C/N=C(\N)CCCl, C4H9ClN2:

16
C/N=C(\N)CCCl C4H9ClN2
C 0.13 -2.38 0.43
N -0.64 -1.15 0.31
C -0.10 -0.21 -0.37
N 1.11 -0.28 -1.04
C -0.84 1.10 -0.50
C -0.59 2.02 0.68
Cl 1.11 2.59 0.74
H -0.44 -3.10 1.01
H 0.33 -2.83 -0.55
H 1.09 -2.22 0.93
H 1.56 0.60 -1.21
H 1.74 -1.01 -0.75
H -0.57 1.60 -1.42
H -1.90 0.87 -0.52
H -0.78 1.50 1.62
H -1.21 2.91 0.62

Harmonic vibrations (cm^-1): 23, 109, 172, 181, 240, 307, 369, 422, 466, 541, 584, 683, 720, 817, 925, 964, 1048, 1056, 1105, 1126, 1160, 1214, 1249, 1327, 1331, 1412, 1439, 1479, 1490, 1502, 1518, 1658, 1729, 2979, 3037, 3062, 3099, 3120, 3131, 3167, 3578, 3688
Zero-point energy: 84.7 kcal/mol
Entropy at 298.15 K (vibrations below 60 cm^-1 counted as 60): 375.8 J/(mol K)
Rotational constants (GHz): 4.081, 1.151, 1.075

CC[C@H]1C[C@@H]1c1ccco1, C9H12O:

22
CC[C@H]1C[C@@H]1c1ccco1 C9H12O
C -1.95 -0.29 2.20
C -2.31 0.16 0.79
C -1.23 -0.16 -0.20
C -1.06 0.66 -1.45
C -0.05 0.77 -0.34
C 1.29 0.23 -0.54
C 2.01 -0.13 -1.63
C 3.26 -0.63 -1.16
C 3.21 -0.54 0.19
O 2.02 -0.02 0.59
H -1.02 0.18 2.53
H -2.73 -0.05 2.91
H -1.80 -1.37 2.23
H -3.25 -0.30 0.48
H -2.48 1.24 0.78
H -0.99 -1.22 -0.30
H -1.73 1.49 -1.59
H -0.76 0.15 -2.35
H -0.10 1.67 0.27
H 1.69 -0.03 -2.66
H 4.09 -1.01 -1.74
H 3.90 -0.79 0.98

Harmonic vibrations (cm^-1): 37, 75, 110, 129, 214, 245, 339, 355, 430, 455, 610, 637, 714, 745, 768, 813, 816, 873, 896, 898, 905, 942, 978, 988, 1028, 1059, 1074, 1100, 1107, 1116, 1139, 1174, 1210, 1221, 1231, 1261, 1297, 1340, 1370, 1413, 1417, 1451, 1493, 1505, 1506, 1514, 1554, 1648, 3026, 3036, 3064, 3112, 3118, 3145, 3148, 3153, 3236, 3257, 3268, 3291
Zero-point energy: 118.7 kcal/mol
Entropy at 298.15 K (vibrations below 60 cm^-1 counted as 60): 404.2 J/(mol K)
Rotational constants (GHz): 2.855, 0.799, 0.660